**Computed conformers (isolated molecules, atoms numbered as in the SMILES, hydrogens last, ±0.4 kJ/mol)**

C#C[C@]12CC[C@@H]1C[C@H](N(C#N)[C@H]1CCCSC1)C2

conformer: shape, ΔE (kJ/mol)
1: C7-C8-N9-C10 17°; C8-N9-C12-C13 153°; N9 on C12 equatorial, 0.0
2: C7-C8-N9-C10 -167°; C8-N9-C12-C13 75°; N9 on C12 equatorial, 2.1
3: C7-C8-N9-C10 -65°; C8-N9-C12-C13 -69°; N9 on C12 equatorial, 8.6
4: C7-C8-N9-C10 -81°; C8-N9-C12-C13 52°; N9 on C12 equatorial, 10.5
5: C7-C8-N9-C10 -67°; C8-N9-C12-C13 -72°; N9 on C12 equatorial, 12.0

OB(O)/C=C/CCCl

1: H9-O1-B2-O3 0°; O1-B2-O3-H10 180°; O1-B2-C4-C5 0°; C4-C5-C6-C7 -116°; C5-C6-C7-Cl8 -178°, 0.0
2: H9-O1-B2-O3 -179°; O1-B2-O3-H10 0°; O1-B2-C4-C5 2°; C4-C5-C6-C7 119°; C5-C6-C7-Cl8 65°, 0.7
3: H9-O1-B2-O3 -180°; O1-B2-O3-H10 1°; O1-B2-C4-C5 -179°; C4-C5-C6-C7 -122°; C5-C6-C7-Cl8 66°, 1.1

OB(O)/C=C\CCCl

1: H9-O1-B2-O3 -173°; O1-B2-O3-H10 1°; O1-B2-C4-C5 42°; C4-C5-C6-C7 -114°; C5-C6-C7-Cl8 68°, 0.0
2: H9-O1-B2-O3 -180°; O1-B2-O3-H10 1°; O1-B2-C4-C5 -171°; C4-C5-C6-C7 -100°; C5-C6-C7-Cl8 -62°, 4.9
3: H9-O1-B2-O3 1°; O1-B2-O3-H10 -179°; O1-B2-C4-C5 12°; C4-C5-C6-C7 -91°; C5-C6-C7-Cl8 -175°, 5.3

CC(C)(C)c1occ2cccc(O[C@]34CCN[C@H]3CCC[C@H]4F)c12

1: C1-C2-C5-O6 -119°; C11-C12-O13-C14 0°; C12-O13-C14-C15 -55°; O13 on C14 axial; C15 on C14 equatorial; N17 on C18 axial; F23 on C22 axial, 0.0
2: C1-C2-C5-O6 119°; C11-C12-O13-C14 5°; C12-O13-C14-C15 170°; O13 on C14 equatorial; C15 on C14 axial; N17 on C18 equatorial; F23 on C22 equatorial, 5.1
3: C1-C2-C5-O6 -121°; C11-C12-O13-C14 -13°; C12-O13-C14-C15 -53°, 8.9
4: C1-C2-C5-O6 167°; C11-C12-O13-C14 1°; C12-O13-C14-C15 -57°; O13 on C14 axial; C15 on C14 equatorial; N17 on C18 axial; F23 on C22 axial, 14.3